Electron affinities of radicals, calculated (isolated molecules, 298.15 K, ±2 kJ/mol)

radical: anion, electron affinity (kJ/mol)
- CON1CCN([NH])CC1: CON1CCN([NH-])CC1, 30.4
- CC(C)(C)c1cccc([N]CC(F)(F)F)c1: CC(C)(C)c1cccc([N-]CC(F)(F)F)c1, 202.6